Geometry and vibrations (calculated, gas phase, Å, at the energy minimum)

COCC/N=C(\CCC#N)OC, C8H14N2O2

26
C8H14N2O2
H 1.24 -1.03 2.05
H 3.05 -2.40 0.26
H -1.51 3.66 0.99
C 0.74 -1.68 1.31
H -1.22 -1.98 0.52
C -0.74 -1.40 1.31
H 2.95 -1.16 -1.02
O -1.39 1.91 0.02
H -1.16 -1.75 2.26
H -0.76 -1.01 -1.26
C 2.65 -1.41 -0.01
C -0.59 0.83 -2.35
N -1.00 0.03 1.22
H -1.08 1.80 -2.41
H 0.93 -2.73 1.58
H -0.36 2.49 1.72
H -2.29 -0.17 -1.54
H 3.06 -0.67 0.68
C -1.34 2.62 1.25
H -2.10 2.26 1.93
C -1.24 -0.04 -1.27
H -0.69 0.34 -3.32
N 1.96 1.26 -1.93
O 1.24 -1.41 0.02
C -1.18 0.58 0.10
C 0.83 1.07 -2.11

Frequencies (harmonic, cm-1): 35, 51, 80, 94, 101, 143, 167, 194, 202, 220, 248, 262, 305, 345, 373, 389, 477, 557, 560, 601, 643, 764, 834, 870, 935, 947, 1002, 1051, 1059, 1088, 1121, 1129, 1174, 1186, 1190, 1222, 1228, 1233, 1259, 1265, 1300, 1324, 1376, 1383, 1390, 1419, 1472, 1476, 1482, 1483, 1490, 1497, 1506, 1509, 1517, 1521, 1742, 2299, 2985, 3000, 3021, 3037, 3058, 3059, 3060, 3077, 3088, 3129, 3139, 3157, 3163, 3169
Zero-point energy: 138.6 kcal/mol
Entropy at 298.15 K (vibrations below 60 cm^-1 counted as 60): 485.2 J/(mol K)
Rotational constants (GHz): 1.013, 0.818, 0.577

COCC/N=C(\CCF)OC, C7H14FNO2

25
C7H14FNO2
O -1.00 -1.37 0.61
H 0.24 -2.99 0.91
N 1.49 0.01 0.00
F -2.52 1.00 -2.25
C -1.96 -1.75 1.57
H -1.89 0.81 -0.35
H 0.59 -1.56 1.91
H 0.07 1.09 -2.65
C -0.25 0.63 -1.72
H -1.46 2.33 -1.18
H 0.89 -1.70 -1.12
H -2.06 -2.84 1.62
H -2.91 -1.32 1.26
C 2.03 2.53 0.42
H 2.20 -1.92 0.04
H 1.76 2.17 1.41
C -1.55 1.26 -1.28
H 2.99 2.11 0.15
H -0.41 -0.43 -1.88
C 0.27 -1.90 0.91
C 0.82 0.84 -0.69
H -1.70 -1.38 2.56
O 1.04 2.17 -0.53
H 2.07 3.62 0.40
C 1.25 -1.41 -0.13

Frequencies (harmonic, cm-1): 37, 60, 76, 92, 107, 117, 158, 195, 224, 236, 250, 283, 347, 381, 391, 487, 562, 621, 684, 796, 824, 876, 950, 1030, 1056, 1061, 1088, 1109, 1126, 1138, 1173, 1185, 1189, 1224, 1233, 1243, 1265, 1296, 1314, 1323, 1339, 1384, 1420, 1428, 1476, 1480, 1482, 1490, 1500, 1508, 1509, 1516, 1522, 1529, 1739, 2985, 2998, 3022, 3039, 3054, 3056, 3072, 3084, 3086, 3134, 3137, 3140, 3163, 3166
Zero-point energy: 134.8 kcal/mol
Entropy at 298.15 K (vibrations below 60 cm^-1 counted as 60): 475.5 J/(mol K)
Rotational constants (GHz): 1.023, 0.857, 0.556